A distorted molecule, calculated positions (pm) and forces (nN, ±0.014). Atoms in the order of the SMILES, hydrogens last

CC(C)(C)C[C@@H](O)c1ccccc1

Energy above the relaxed shape: 458 zJ

Positions:
C1 -281.7 102.4 47.0
C2 -212.8 -32.5 26.7
C3 -262.9 -128.9 134.3
C4 -248.8 -88.3 -110.8
C5 -60.2 -21.6 43.5
C6 20.2 39.5 -70.5
O7 -21.9 174.4 -88.2
C8 168.0 30.7 -40.9
C9 245.0 -71.2 -96.4
C10 380.4 -82.2 -66.5
C11 440.2 9.5 19.1
C12 364.2 111.9 74.6
C13 246.5 98.5 32.1
H14 -258.5 142.8 145.7
H15 -390.0 90.3 40.4
H16 -249.9 174.9 -27.5
H17 -221.0 -228.7 120.2
H18 -234.6 -94.1 233.8
H19 -371.7 -137.1 131.1
H20 -356.0 -107.8 -116.4
H21 -223.7 -17.7 -189.9
H22 -196.6 -182.2 -130.1
H23 -37.7 34.4 134.8
H24 -20.1 -122.4 58.1
H25 0.7 -17.2 -162.1
H26 37.9 215.5 -151.2
H27 198.5 -142.3 -163.7
H28 439.0 -161.7 -110.5
H29 545.5 1.4 42.2
H30 410.3 183.5 141.2
H31 169.5 202.1 87.6

Forces:
C1 0.011 0.019 -0.002
C2 -0.036 0.005 -0.021
C3 0.022 -0.025 0.007
C4 -0.013 0.037 0.025
C5 0.141 -0.062 0.123
C6 -0.083 0.917 0.578
O7 0.044 -0.172 -0.059
C8 -2.459 -8.274 -6.877
C9 -0.601 -1.997 -1.689
C10 0.183 -0.173 -0.080
C11 2.581 -0.739 0.177
C12 11.791 -2.583 1.333
C13 -14.212 17.415 9.138
H14 0.005 0.007 -0.012
H15 0.002 -0.014 -0.004
H16 -0.007 -0.008 0.017
H17 -0.003 0.017 0.006
H18 -0.006 -0.007 -0.019
H19 0.011 0.018 -0.008
H20 0.008 0.005 0.001
H21 0.004 0.004 -0.020
H22 0.012 -0.036 -0.013
H23 0.013 0.020 -0.044
H24 -0.029 0.020 -0.018
H25 0.238 -0.004 0.031
H26 -0.033 0.026 0.041
H27 0.182 -0.252 -0.144
H28 -0.025 0.041 0.028
H29 0.186 -0.234 -0.134
H30 -0.895 0.142 -0.151
H31 2.971 -4.111 -2.206